**Conformers (computed, gas phase, atoms numbered as in the SMILES, hydrogens last, machine-learned potential, ±0.1 kcal/mol)**

O=C(CBr)O/N=C\OC(F)(F)F

conformer: shape | energy above the lowest (kcal/mol)
- 1: O1-C2-C3-Br4 -106°; O1-C2-O5-N6 1°; C2-O5-N6-C7 175°; N6-C7-O8-C9 -179°; C7-O8-C9-F10 179° | 0.00
- 2: O1-C2-C3-Br4 1°; O1-C2-O5-N6 0°; C2-O5-N6-C7 -180°; N6-C7-O8-C9 180°; C7-O8-C9-F10 60° | 0.63
- 3: O1-C2-C3-Br4 104°; O1-C2-O5-N6 174°; C2-O5-N6-C7 175°; N6-C7-O8-C9 178°; C7-O8-C9-F10 179° | 0.67
- 4: O1-C2-C3-Br4 11°; O1-C2-O5-N6 5°; C2-O5-N6-C7 -172°; N6-C7-O8-C9 178°; C7-O8-C9-F10 -179° | 0.67
- 5: O1-C2-C3-Br4 0°; O1-C2-O5-N6 -180°; C2-O5-N6-C7 180°; N6-C7-O8-C9 180°; C7-O8-C9-F10 -60° | 1.28

CC(=O)Nc1cccc([N+](=O)[O-])c1C

- 1: C1-C2-N4-C5 176°; C2-N4-C5-C6 9°; C8-C9-N10-O11 136° | 0.00
- 2: C1-C2-N4-C5 -174°; C2-N4-C5-C6 119°; C8-C9-N10-O11 -142° | 1.04
- 3: C1-C2-N4-C5 1°; C2-N4-C5-C6 51°; C8-C9-N10-O11 -39° | 2.29
- 4: C1-C2-N4-C5 -8°; C2-N4-C5-C6 -111°; C8-C9-N10-O11 143° | 2.62

CC(=O)c1cccc(/C=C/CS)c1

- 1: C1-C2-C4-C5 1°; C7-C8-C9-C10 -12°; C9-C10-C11-S12 -117°; C10-C11-S12-H24 58° | 0.00
- 2: C1-C2-C4-C5 1°; C7-C8-C9-C10 -174°; C9-C10-C11-S12 117°; C10-C11-S12-H24 -58° | 0.14
- 3: C1-C2-C4-C5 -177°; C7-C8-C9-C10 -163°; C9-C10-C11-S12 117°; C10-C11-S12-H24 -58° | 0.15
- 4: C1-C2-C4-C5 2°; C7-C8-C9-C10 -172°; C9-C10-C11-S12 -117°; C10-C11-S12-H24 56° | 0.16

C=Cc1cccc(OCC=O)c1

- 1: C1-C2-C3-C4 -168°; C6-C7-O8-C9 -179°; C7-O8-C9-C10 -71°; O8-C9-C10-O11 162° | 0.00
- 2: C1-C2-C3-C4 -5°; C6-C7-O8-C9 0°; C7-O8-C9-C10 -180°; O8-C9-C10-O11 -178° | 0.36
- 3: C1-C2-C3-C4 -166°; C6-C7-O8-C9 1°; C7-O8-C9-C10 -72°; O8-C9-C10-O11 166° | 0.44
- 4: C1-C2-C3-C4 -169°; C6-C7-O8-C9 1°; C7-O8-C9-C10 179°; O8-C9-C10-O11 -180° | 0.46
- 5: C1-C2-C3-C4 12°; C6-C7-O8-C9 -180°; C7-O8-C9-C10 71°; O8-C9-C10-O11 -166° | 0.47

C#Cc1cc(P(C)C)cc(/N=C\C2CCCC2)c1N

- 1: C4-C5-P6-C7 -125°; C9-C10-N11-C12 61°; N11-C12-C13-C14 -118°; C10-C18-N19-H39 -24° | 0.00
- 2: C4-C5-P6-C7 -129°; C9-C10-N11-C12 -58°; N11-C12-C13-C14 114°; C10-C18-N19-H39 161° | 0.09
- 3: C4-C5-P6-C7 51°; C9-C10-N11-C12 -61°; N11-C12-C13-C14 -129°; C10-C18-N19-H39 161° | 0.24
- 4: C4-C5-P6-C7 47°; C9-C10-N11-C12 58°; N11-C12-C13-C14 130°; C10-C18-N19-H39 -160° | 0.30
- 5: C4-C5-P6-C7 -51°; C9-C10-N11-C12 -69°; N11-C12-C13-C14 -175°; C10-C18-N19-H39 26° | 1.55

C#C[C@]12N[C@H]1[C@H](CO)C[C@H]2C(C)=O

- 1: C5-C6-C7-O8 -62°; C6-C7-O8-H20 67°; C9-C10-C11-C12 -151° | 0.00
- 2: C5-C6-C7-O8 -62°; C6-C7-O8-H20 177°; C9-C10-C11-C12 -152° | 0.51
- 3: C5-C6-C7-O8 61°; C6-C7-O8-H20 68°; C9-C10-C11-C12 149° | 0.57
- 4: C5-C6-C7-O8 63°; C6-C7-O8-H20 -179°; C9-C10-C11-C12 -153° | 0.97
- 5: C5-C6-C7-O8 -178°; C6-C7-O8-H20 -62°; C9-C10-C11-C12 167° | 1.27